# Conformers, calculated (gas phase, atoms numbered as in the SMILES, hydrogens last, ±0.1 kcal/mol)

## N#CC[C@H]1C[C@@H]1c1ccccc1

conformer: shape, ΔE (kcal/mol)
1: C2-C3-C4-C5 83°; C5-C6-C7-C8 148°, 0.00
2: C2-C3-C4-C5 -152°; C5-C6-C7-C8 44°, 0.29
3: C2-C3-C4-C5 -35°; C5-C6-C7-C8 -130°, 0.57
4: C2-C3-C4-C5 83°; C5-C6-C7-C8 -128°, 0.94

## N#CC[C@H]1C[C@@H]1c1cccs1

1: C2-C3-C4-C5 -36°; C5-C6-C7-C8 27°, 0.00
2: C2-C3-C4-C5 -152°; C5-C6-C7-C8 -128°, 0.38
3: C2-C3-C4-C5 81°; C5-C6-C7-C8 31°, 0.44
4: C2-C3-C4-C5 -151°; C5-C6-C7-C8 31°, 0.48
5: C2-C3-C4-C5 82°; C5-C6-C7-C8 -102°, 0.70

## N#Cc1ccc([C@H]2C[C@@H]2[C@H]2CO2)cc1

1: C5-C6-C7-C8 33°; C8-C9-C10-C11 -116°, 0.00
2: C5-C6-C7-C8 43°; C8-C9-C10-C11 126°, 0.53
3: C5-C6-C7-C8 -131°; C8-C9-C10-C11 125°, 0.55
4: C5-C6-C7-C8 -151°; C8-C9-C10-C11 -12°, 1.69

## N#Cc1ccc([C@H]2C[C@@H]2[C@@H]2CO2)cc1

1: C5-C6-C7-C8 -127°; C8-C9-C10-C11 45°, 0.00
2: C5-C6-C7-C8 -125°; C8-C9-C10-C11 168°, 1.07

## N#Cc1ccc([C@H]2C[C@H]2CN)cc1

1: C5-C6-C7-C8 4°; C8-C9-C10-N11 152°; C9-C10-N11-H22 176°, 0.00
2: C5-C6-C7-C8 4°; C8-C9-C10-N11 151°; C9-C10-N11-H22 58°, 0.56
3: C5-C6-C7-C8 -135°; C8-C9-C10-N11 161°; C9-C10-N11-H22 -179°, 0.80
4: C5-C6-C7-C8 -149°; C8-C9-C10-N11 -89°; C9-C10-N11-H22 180°, 0.95
5: C5-C6-C7-C8 31°; C8-C9-C10-N11 -84°; C9-C10-N11-H22 56°, 1.20

## N#Cc1ccc([C@H]2C[C@@H]2CN)cc1

1: C5-C6-C7-C8 143°; C8-C9-C10-N11 85°; C9-C10-N11-H22 178°, 0.00
2: C5-C6-C7-C8 -32°; C8-C9-C10-N11 80°; C9-C10-N11-H22 -179°, 0.82
3: C5-C6-C7-C8 59°; C8-C9-C10-N11 -153°; C9-C10-N11-H22 66°, 0.85
4: C5-C6-C7-C8 -126°; C8-C9-C10-N11 -151°; C9-C10-N11-H22 -63°, 1.28
5: C5-C6-C7-C8 56°; C8-C9-C10-N11 85°; C9-C10-N11-H22 180°, 1.34